Conformers, calculated (isolated molecules, atoms numbered as in the SMILES, hydrogens last, ±0.1 kcal/mol):

**CC(=O)ONC(=O)Nc1ccccc1**

{"conformer": "1", "shape": "C1-C2-O4-N5 -179°; C2-O4-N5-C6 106°; O4-N5-C6-O7 -159°; N5-C6-N8-C9 175°; C6-N8-C9-C10 -178°", "energy_above_the_lowest_kcal_per_mol": 0.00}
{"conformer": "2", "shape": "C1-C2-O4-N5 179°; C2-O4-N5-C6 108°; O4-N5-C6-O7 -160°; N5-C6-N8-C9 175°; C6-N8-C9-C10 2°", "energy_above_the_lowest_kcal_per_mol": 0.02}
{"conformer": "3", "shape": "C1-C2-O4-N5 -178°; C2-O4-N5-C6 -108°; O4-N5-C6-O7 159°; N5-C6-N8-C9 -176°; C6-N8-C9-C10 -3°", "energy_above_the_lowest_kcal_per_mol": 0.03}
{"conformer": "4", "shape": "C1-C2-O4-N5 172°; C2-O4-N5-C6 -81°; O4-N5-C6-O7 0°; N5-C6-N8-C9 -175°; C6-N8-C9-C10 2°", "energy_above_the_lowest_kcal_per_mol": 1.22}
{"conformer": "5", "shape": "C1-C2-O4-N5 171°; C2-O4-N5-C6 96°; O4-N5-C6-O7 127°; N5-C6-N8-C9 179°; C6-N8-C9-C10 -7°; hydrogen bond N8-H···O3 1.98 Å", "energy_above_the_lowest_kcal_per_mol": 1.35}

**CS(=O)(=O)/C=N/OC(=O)CC(N)=O**

{"conformer": "1", "shape": "C1-S2-C5-N6 1°; C5-N6-O7-C8 179°; N6-O7-C8-O9 -2°; O7-C8-C10-C11 147°; C8-C10-C11-N12 31°; hydrogen bond N12-H···O9 2.03 Å", "energy_above_the_lowest_kcal_per_mol": 0.00}
{"conformer": "2", "shape": "C1-S2-C5-N6 0°; C5-N6-O7-C8 -179°; N6-O7-C8-O9 -180°; O7-C8-C10-C11 180°; C8-C10-C11-N12 1°; hydrogen bond N12-H···O9 1.96 Å", "energy_above_the_lowest_kcal_per_mol": 1.64}
{"conformer": "3", "shape": "C1-S2-C5-N6 103°; C5-N6-O7-C8 179°; N6-O7-C8-O9 -179°; O7-C8-C10-C11 -64°; C8-C10-C11-N12 140°", "energy_above_the_lowest_kcal_per_mol": 2.54}

**CS(=O)(=O)/C=N\OC(=O)CC(N)=O**

{"conformer": "1", "shape": "C1-S2-C5-N6 64°; C5-N6-O7-C8 -175°; N6-O7-C8-O9 5°; O7-C8-C10-C11 -18°; C8-C10-C11-N12 102°", "energy_above_the_lowest_kcal_per_mol": 0.00}
{"conformer": "2", "shape": "C1-S2-C5-N6 62°; C5-N6-O7-C8 -172°; N6-O7-C8-O9 1°; O7-C8-C10-C11 -84°; C8-C10-C11-N12 -131°", "energy_above_the_lowest_kcal_per_mol": 0.38}
{"conformer": "3", "shape": "C1-S2-C5-N6 -62°; C5-N6-O7-C8 -173°; N6-O7-C8-O9 0°; O7-C8-C10-C11 130°; C8-C10-C11-N12 44°; hydrogen bond N12-H···O9 2.11 Å", "energy_above_the_lowest_kcal_per_mol": 0.49}
{"conformer": "4", "shape": "C1-S2-C5-N6 64°; C5-N6-O7-C8 -169°; N6-O7-C8-O9 6°; O7-C8-C10-C11 -53°; C8-C10-C11-N12 150°", "energy_above_the_lowest_kcal_per_mol": 0.63}